Calculated positions (Å), molecules relaxed and distorted. Atoms in the order of the SMILES, hydrogens last

**C[S@@](=O)CC#COc1ccccc1**

38.1 kJ/mol higher:
atom x y z
C1 3.141 -0.994 -0.909
S2 2.112 -1.420 -2.294
O3 0.878 -1.922 -1.712
C4 1.767 0.342 -2.797
C5 1.061 1.016 -1.768
C6 0.384 1.416 -0.796
O7 -0.321 2.007 0.174
C8 -1.132 1.074 0.825
C9 -1.905 1.627 1.847
C10 -2.719 0.795 2.613
C11 -2.796 -0.588 2.317
C12 -2.012 -1.100 1.274
C13 -1.175 -0.289 0.534
H14 3.378 -1.953 -0.363
H15 2.618 -0.361 -0.168
H16 4.058 -0.535 -1.211
H17 2.764 0.798 -2.999
H18 1.225 0.252 -3.683
H19 -1.844 2.675 2.066
H20 -3.370 1.246 3.376
H21 -3.438 -1.209 2.909
H22 -2.043 -2.149 1.068
H23 -0.567 -0.720 -0.237

Relaxed:
atom x y z
C1 3.162 -1.021 -0.877
S2 2.115 -1.394 -2.282
O3 0.852 -1.940 -1.731
C4 1.784 0.344 -2.769
C5 1.050 1.044 -1.733
C6 0.398 1.469 -0.816
O7 -0.305 1.960 0.164
C8 -1.133 1.061 0.849
C9 -1.907 1.623 1.851
C10 -2.751 0.800 2.583
C11 -2.813 -0.564 2.307
C12 -2.026 -1.099 1.296
C13 -1.171 -0.291 0.548
H14 3.387 -1.974 -0.405
H15 2.618 -0.374 -0.192
H16 4.081 -0.550 -1.225
H17 2.749 0.799 -2.996
H18 1.209 0.267 -3.692
H19 -1.843 2.685 2.041
H20 -3.361 1.224 3.367
H21 -3.472 -1.203 2.878
H22 -2.068 -2.156 1.074
H23 -0.557 -0.711 -0.238

**C=C[C@@H](COC)OC(=O)COC(F)(F)F**

59.7 kJ/mol higher:
atom x y z
C1 -2.328 0.988 2.620
C2 -1.220 1.139 1.898
C3 -1.073 0.329 0.593
C4 -0.943 1.389 -0.566
O5 -0.632 0.766 -1.784
C6 -1.730 0.081 -2.355
O7 0.322 -0.194 0.697
C8 0.452 -1.394 0.145
O9 -0.432 -2.071 -0.314
C10 1.875 -1.913 0.180
O11 2.828 -0.999 0.707
C12 3.471 -0.258 -0.209
F13 4.282 -0.999 -0.974
F14 2.640 0.375 -1.038
F15 4.204 0.635 0.426
H16 -3.106 0.300 2.317
H17 -2.485 1.547 3.531
H18 -0.443 1.825 2.213
H19 -1.727 -0.357 0.458
H20 -1.907 1.909 -0.621
H21 -0.159 2.125 -0.383
H22 -2.032 -0.775 -1.750
H23 -1.403 -0.277 -3.327
H24 -2.579 0.757 -2.488
H25 2.140 -2.234 -0.826
H26 1.891 -2.784 0.831

Relaxed:
atom x y z
C1 -2.328 0.988 2.620
C2 -1.220 1.139 1.898
C3 -0.984 0.422 0.612
C4 -0.943 1.389 -0.566
O5 -0.632 0.766 -1.784
C6 -1.730 0.081 -2.355
O7 0.322 -0.194 0.697
C8 0.452 -1.394 0.145
O9 -0.432 -2.071 -0.314
C10 1.875 -1.913 0.180
O11 2.828 -0.999 0.707
C12 3.471 -0.258 -0.209
F13 4.282 -0.999 -0.974
F14 2.640 0.375 -1.038
F15 4.204 0.635 0.426
H16 -3.106 0.300 2.317
H17 -2.485 1.547 3.531
H18 -0.443 1.825 2.213
H19 -1.727 -0.357 0.458
H20 -1.907 1.909 -0.621
H21 -0.159 2.125 -0.383
H22 -2.032 -0.775 -1.750
H23 -1.403 -0.277 -3.327
H24 -2.579 0.757 -2.488
H25 2.140 -2.234 -0.826
H26 1.891 -2.784 0.831